# Computed bond lengths and angles (isolated molecules, atoms numbered as in the SMILES, hydrogens last)

## C#C[C@@H]1CCC[C@@H]([Si](C)(C)C)[C@@H]1OC(=O)c1c[nH]cc1C(N)=O

{"bond": "C1#C2", "length_angstrom": 1.206}
{"bond": "C2-C3", "length_angstrom": 1.464}
{"bond": "C3-C4", "length_angstrom": 1.536}
{"bond": "C4-C5", "length_angstrom": 1.523}
{"bond": "C5-C6", "length_angstrom": 1.527}
{"bond": "C6-C7", "length_angstrom": 1.538}
{"bond": "C7-Si8", "length_angstrom": 1.897}
{"bond": "Si8-C9", "length_angstrom": 1.870}
{"bond": "Si8-C10", "length_angstrom": 1.871}
{"bond": "Si8-C11", "length_angstrom": 1.868}
{"bond": "C7-C12", "length_angstrom": 1.519}
{"bond": "C12-O13", "length_angstrom": 1.441}
{"bond": "O13-C14", "length_angstrom": 1.343}
{"bond": "C14=O15", "length_angstrom": 1.215}
{"bond": "C14-C16", "length_angstrom": 1.462}
{"bond": "C16:C17", "length_angstrom": 1.381}
{"bond": "C17:N18", "length_angstrom": 1.357}
{"bond": "N18:C19", "length_angstrom": 1.365}
{"bond": "C19:C20", "length_angstrom": 1.372}
{"bond": "C20-C21", "length_angstrom": 1.491}
{"bond": "C21-N22", "length_angstrom": 1.347}
{"bond": "C21=O23", "length_angstrom": 1.223}
{"bond": "C12-C3", "length_angstrom": 1.533}
{"bond": "C20:C16", "length_angstrom": 1.441}

{"angle": "C1-C2-C3", "value_degrees": 179.1}
{"angle": "C2-C3-C4", "value_degrees": 111.5}
{"angle": "C2-C3-C12", "value_degrees": 111.4}
{"angle": "C4-C3-C12", "value_degrees": 108.4}
{"angle": "C3-C4-C5", "value_degrees": 111.3}
{"angle": "C4-C5-C6", "value_degrees": 111.3}
{"angle": "C5-C6-C7", "value_degrees": 112.1}
{"angle": "C6-C7-Si8", "value_degrees": 112.5}
{"angle": "C6-C7-C12", "value_degrees": 108.2}
{"angle": "Si8-C7-C12", "value_degrees": 112.3}
{"angle": "C7-Si8-C9", "value_degrees": 109.1}
{"angle": "C7-Si8-C10", "value_degrees": 108.5}
{"angle": "C7-Si8-C11", "value_degrees": 111.2}
{"angle": "C9-Si8-C10", "value_degrees": 109.4}

## C#C[C@@H]1CCC[C@@H]([Si](C)(C)C)[C@H]1OC(=O)c1c[nH]cc1C(N)=O

{"bond": "C1#C2", "length_angstrom": 1.206}
{"bond": "C2-C3", "length_angstrom": 1.464}
{"bond": "C3-C4", "length_angstrom": 1.535}
{"bond": "C4-C5", "length_angstrom": 1.524}
{"bond": "C5-C6", "length_angstrom": 1.526}
{"bond": "C6-C7", "length_angstrom": 1.536}
{"bond": "C7-Si8", "length_angstrom": 1.893}
{"bond": "Si8-C9", "length_angstrom": 1.870}
{"bond": "Si8-C10", "length_angstrom": 1.869}
{"bond": "Si8-C11", "length_angstrom": 1.870}
{"bond": "C7-C12", "length_angstrom": 1.521}
{"bond": "C12-O13", "length_angstrom": 1.449}
{"bond": "O13-C14", "length_angstrom": 1.344}
{"bond": "C14=O15", "length_angstrom": 1.215}
{"bond": "C14-C16", "length_angstrom": 1.464}
{"bond": "C16:C17", "length_angstrom": 1.381}
{"bond": "C17:N18", "length_angstrom": 1.357}
{"bond": "N18:C19", "length_angstrom": 1.365}
{"bond": "C19:C20", "length_angstrom": 1.372}
{"bond": "C20-C21", "length_angstrom": 1.492}
{"bond": "C21-N22", "length_angstrom": 1.346}
{"bond": "C21=O23", "length_angstrom": 1.223}
{"bond": "C12-C3", "length_angstrom": 1.537}
{"bond": "C20:C16", "length_angstrom": 1.442}

{"angle": "C1-C2-C3", "value_degrees": 179.0}
{"angle": "C2-C3-C4", "value_degrees": 111.6}
{"angle": "C2-C3-C12", "value_degrees": 109.2}
{"angle": "C4-C3-C12", "value_degrees": 110.9}
{"angle": "C3-C4-C5", "value_degrees": 111.5}
{"angle": "C4-C5-C6", "value_degrees": 110.6}
{"angle": "C5-C6-C7", "value_degrees": 111.8}
{"angle": "C6-C7-Si8", "value_degrees": 113.2}
{"angle": "C6-C7-C12", "value_degrees": 111.3}
{"angle": "Si8-C7-C12", "value_degrees": 112.9}
{"angle": "C7-Si8-C9", "value_degrees": 107.5}
{"angle": "C7-Si8-C10", "value_degrees": 109.1}
{"angle": "C7-Si8-C11", "value_degrees": 111.6}
{"angle": "C9-Si8-C10", "value_degrees": 109.8}